A distorted molecule, computed positions (nm) and forces (kJ/mol/nm, ±9). Atoms in the order of the SMILES, hydrogens last

C[Si](C)(C)[C@@H]1C=CCOO1:

Energy above the relaxed shape: 687.4 kJ/mol

Positions:
C1 -0.0626 -0.2576 0.0857
Si2 -0.0695 -0.0658 0.0875
C3 0.0351 0.0183 0.2167
C4 -0.2530 0.0012 0.0781
C5 -0.0304 -0.0008 -0.0906
C6 0.1263 -0.0437 -0.1262
C7 0.2199 0.0708 -0.1555
C8 0.1650 0.2090 -0.2007
O9 -0.0017 0.2075 -0.1994
O10 -0.0562 0.1380 -0.1000
H11 0.0505 -0.2648 0.0865
H12 -0.1232 -0.2979 0.0115
H13 -0.1070 -0.2871 0.1644
H14 0.1385 -0.0241 0.1765
H15 0.0109 -0.0054 0.3273
H16 0.0288 0.1434 0.1926
H17 -0.2932 -0.0273 0.1868
H18 -0.3043 -0.0293 0.0142
H19 -0.2522 0.1144 0.0918
H20 -0.1012 -0.0431 -0.1635
H21 0.1598 -0.1280 -0.1016
H22 0.3032 0.0481 -0.1890
H23 0.2003 0.2334 -0.3010
H24 0.1850 0.2692 -0.1269

Forces:
C1 4451 4595 -3558
Si2 -2966 1005 -1525
C3 934 1613 -662
C4 8244 4982 13699
C5 3139 -1493 -1272
C6 -2105 12503 -1877
C7 -11701 -1531 1996
C8 -3060 -5366 -1509
O9 3982 1146 -3870
O10 -463 -682 4116
H11 -1385 -1103 -264
H12 -104 -655 -2048
H13 -2338 -2161 6134
H14 -1466 1178 1460
H15 665 392 -1895
H16 328 -3540 780
H17 208 200 -2141
H18 -7756 -4532 -9652
H19 96 -1334 -762
H20 398 -747 162
H21 2494 -6656 1547
H22 7893 -1975 -2411
H23 -560 233 228
H24 1072 3923 3325

Bond to hydrogen, length, relaxed length, force on H away from its neighbour:
C1–H11 0.1133 0.1091 -1314
C1–H12 0.1039 0.1091 1777
C1–H13 0.0951 0.1091 6841
C3–H14 0.1188 0.1090 -2191
C3–H15 0.1157 0.1091 -2031
C3–H16 0.1276 0.1091 -3635
C4–H17 0.1193 0.1091 -2068
C4–H18 0.0874 0.1091 13185
C4–H19 0.1140 0.1091 -1415
C5–H20 0.1101 0.1099 -76
C6–H21 0.0940 0.1084 7264
C7–H22 0.0926 0.1082 8456
C8–H23 0.1091 0.1093 -339
C8–H24 0.0973 0.1092 5169